Conformers (calculated, isolated molecules, atoms numbered as in the SMILES, hydrogens last, ±0.004 eV)

**N#CCC(=O)c1cccc(C2CC2)c1**

{"conformer": "1", "shape": "C2-C3-C4-O5 -121°; C3-C4-C6-C7 -178°; C9-C10-C11-C12 -147°", "relative_energy_ev": 0.000}
{"conformer": "2", "shape": "C2-C3-C4-O5 117°; C3-C4-C6-C7 -3°; C9-C10-C11-C12 -147°", "relative_energy_ev": 0.009}
{"conformer": "3", "shape": "C2-C3-C4-O5 -117°; C3-C4-C6-C7 2°; C9-C10-C11-C12 36°", "relative_energy_ev": 0.015}
{"conformer": "4", "shape": "C2-C3-C4-O5 -117°; C3-C4-C6-C7 -179°; C9-C10-C11-C12 33°", "relative_energy_ev": 0.017}
{"conformer": "5", "shape": "C2-C3-C4-O5 0°; C3-C4-C6-C7 180°; C9-C10-C11-C12 -35°", "relative_energy_ev": 0.046}

**CC(C)[C@H]1CC(=O)N(F)C1**

{"conformer": "1", "shape": "C1-C2-C4-C5 61°", "relative_energy_ev": 0.000}
{"conformer": "2", "shape": "C1-C2-C4-C5 -61°", "relative_energy_ev": 0.066}
{"conformer": "3", "shape": "C1-C2-C4-C5 -63°", "relative_energy_ev": 0.077}
{"conformer": "4", "shape": "C1-C2-C4-C5 66°", "relative_energy_ev": 0.092}

**O=C=C(C=O)C[SiH3]**

{"conformer": "1", "shape": "C2-C3-C4-O5 -180°; C2-C3-C6-Si7 -94°", "relative_energy_ev": 0.000}
{"conformer": "2", "shape": "C2-C3-C4-O5 0°; C2-C3-C6-Si7 -94°", "relative_energy_ev": 0.124}

13
O=C=C(C=O)C[SiH3] conformer 1, 0.000 eV
O -1.13 -0.13 -2.91
C -0.49 0.02 -1.97
C 0.26 0.22 -0.89
C 0.89 1.53 -0.76
O 1.60 1.82 0.18
C 0.46 -0.83 0.18
Si -0.78 -0.62 1.59
H 0.69 2.25 -1.57
H 1.47 -0.71 0.56
H 0.38 -1.83 -0.24
H -0.50 -1.60 2.65
H -0.70 0.75 2.12
H -2.14 -0.85 1.05

13
O=C=C(C=O)C[SiH3] conformer 2, 0.124 eV
O -0.01 1.13 2.90
C -0.06 0.46 1.96
C -0.12 -0.32 0.88
C -1.28 -1.21 0.82
O -2.16 -1.29 1.65
C 0.91 -0.26 -0.22
Si 0.38 0.91 -1.60
H -1.29 -1.84 -0.09
H 1.05 -1.27 -0.61
H 1.88 0.05 0.17
H 0.26 2.27 -1.04
H 1.37 0.90 -2.70
H -0.93 0.48 -2.11

**C=Cc1cocc1CO**

{"conformer": "1", "shape": "C1-C2-C3-C4 166°; C6-C7-C8-O9 -111°; C7-C8-O9-H17 48°", "relative_energy_ev": 0.000}
{"conformer": "2", "shape": "C1-C2-C3-C4 -28°; C6-C7-C8-O9 -115°; C7-C8-O9-H17 51°", "relative_energy_ev": 0.046}
{"conformer": "3", "shape": "C1-C2-C3-C4 172°; C6-C7-C8-O9 7°; C7-C8-O9-H17 66°", "relative_energy_ev": 0.050}
{"conformer": "4", "shape": "C1-C2-C3-C4 164°; C6-C7-C8-O9 -108°; C7-C8-O9-H17 179°", "relative_energy_ev": 0.069}
{"conformer": "5", "shape": "C1-C2-C3-C4 32°; C6-C7-C8-O9 118°; C7-C8-O9-H17 175°", "relative_energy_ev": 0.102}

17
C=Cc1cocc1CO conformer 1, 0.000 eV
C 1.54 0.48 1.72
C 1.16 1.23 0.68
C 0.16 0.88 -0.31
C -0.41 1.76 -1.18
O -1.30 1.15 -2.00
C -1.30 -0.16 -1.64
C -0.44 -0.40 -0.62
C -0.19 -1.73 -0.01
O -0.69 -1.85 1.31
H 1.08 -0.47 1.94
H 2.30 0.84 2.40
H 1.63 2.20 0.54
H -0.27 2.82 -1.34
H -1.95 -0.80 -2.21
H 0.89 -1.91 0.07
H -0.61 -2.51 -0.66
H -1.59 -1.53 1.31

17
C=Cc1cocc1CO conformer 2, 0.046 eV
C 0.37 -1.28 2.47
C -0.10 -1.01 1.25
C 0.07 0.26 0.56
C 0.23 1.50 1.09
O 0.37 2.44 0.12
C 0.30 1.79 -1.06
C 0.11 0.46 -0.87
C -0.04 -0.59 -1.92
O -1.32 -1.20 -1.90
H 0.19 -2.24 2.94
H 0.96 -0.56 3.02
H -0.65 -1.77 0.71
H 0.24 1.87 2.11
H 0.40 2.39 -1.95
H 0.17 -0.16 -2.90
H 0.67 -1.40 -1.76
H -1.98 -0.50 -1.91

17
C=Cc1cocc1CO conformer 3, 0.050 eV
C 1.72 1.18 -1.35
C 1.03 1.60 -0.28
C 0.11 0.82 0.53
C -0.44 1.25 1.70
O -1.25 0.31 2.24
C -1.22 -0.75 1.39
C -0.42 -0.51 0.33
C -0.18 -1.45 -0.81
O -1.02 -2.59 -0.75
H 2.38 1.85 -1.87
H 1.64 0.17 -1.72
H 1.17 2.63 0.05
H -0.34 2.17 2.25
H -1.81 -1.61 1.68
H 0.84 -1.84 -0.78
H -0.30 -0.93 -1.76
H -1.92 -2.30 -0.87

17
C=Cc1cocc1CO conformer 4, 0.069 eV
C 0.01 1.70 -1.59
C 0.24 1.79 -0.28
C 0.34 0.68 0.66
C 0.88 0.76 1.90
O 0.82 -0.43 2.55
C 0.23 -1.30 1.69
C -0.10 -0.69 0.52
C -0.83 -1.34 -0.60
O 0.07 -1.58 -1.68
H -0.05 2.59 -2.20
H -0.10 0.74 -2.08
H 0.39 2.77 0.16
H 1.33 1.58 2.44
H 0.09 -2.30 2.06
H -1.65 -0.69 -0.92
H -1.25 -2.28 -0.25
H -0.42 -2.00 -2.39

**C=C[C@H](N/C=C\Br)c1ccc([N+](=O)[O-])cc1**

{"conformer": "1", "shape": "C1-C2-C3-N4 -119°; C2-C3-N4-C5 175°; C3-N4-C5-C6 -152°; C2-C3-C8-C9 83°; C10-C11-N12-O13 0°", "relative_energy_ev": 0.000}
{"conformer": "2", "shape": "C1-C2-C3-N4 -124°; C2-C3-N4-C5 61°; C3-N4-C5-C6 150°; C2-C3-C8-C9 79°; C10-C11-N12-O13 179°", "relative_energy_ev": 0.008}
{"conformer": "3", "shape": "C1-C2-C3-N4 11°; C2-C3-N4-C5 178°; C3-N4-C5-C6 -150°; C2-C3-C8-C9 75°; C10-C11-N12-O13 1°", "relative_energy_ev": 0.018}
{"conformer": "4", "shape": "C1-C2-C3-N4 -7°; C2-C3-N4-C5 169°; C3-N4-C5-C6 147°; C2-C3-C8-C9 -126°; C10-C11-N12-O13 0°", "relative_energy_ev": 0.030}
{"conformer": "5", "shape": "C1-C2-C3-N4 -120°; C2-C3-N4-C5 -65°; C3-N4-C5-C6 150°; C2-C3-C8-C9 -19°; C10-C11-N12-O13 -179°", "relative_energy_ev": 0.043}

**O=[N+]([O-])c1cccc2ccc(C3CC3)cc12**

{"conformer": "1", "shape": "O1-N2-C4-C5 -35°; C10-C11-C12-C13 37°", "relative_energy_ev": 0.000}
{"conformer": "2", "shape": "O1-N2-C4-C5 -35°; C10-C11-C12-C13 -146°", "relative_energy_ev": 0.005}
{"conformer": "3", "shape": "O1-N2-C4-C5 143°; C10-C11-C12-C13 -92°", "relative_energy_ev": 0.032}